Conformers (calculated, gas phase, atoms numbered as in the SMILES, hydrogens last, ±0.1 kcal/mol)

NC[C@@H](N)C(=O)NCc1ccc(F)cc1:

conformer: shape | energy above the lowest (kcal/mol)
1: H16-N1-C2-C3 -79°; N1-C2-C3-N4 -60°; C2-C3-N4-H21 -79°; C2-C3-C5-O6 33°; C3-C5-N7-C8 176°; hydrogen bond N7-H···N4 2.13 Å | 0.00
2: H16-N1-C2-C3 79°; N1-C2-C3-N4 60°; C2-C3-N4-H21 -61°; C2-C3-C5-O6 32°; C3-C5-N7-C8 -179° | 2.49
3: H16-N1-C2-C3 71°; N1-C2-C3-N4 -54°; C2-C3-N4-H21 80°; C2-C3-C5-O6 150°; C3-C5-N7-C8 -170°; hydrogen bond N7-H···N1 2.04 Å | 2.67
4: H16-N1-C2-C3 50°; N1-C2-C3-N4 176°; C2-C3-N4-H21 -42°; C2-C3-C5-O6 77°; C3-C5-N7-C8 179° | 2.68
5: H16-N1-C2-C3 -65°; N1-C2-C3-N4 168°; C2-C3-N4-H21 -73°; C2-C3-C5-O6 38°; C3-C5-N7-C8 -175°; hydrogen bond N1-H···O6 2.18 Å | 2.96

NC[C@@H](N)C(=O)NCc1ccccc1:

1: H15-N1-C2-C3 163°; N1-C2-C3-N4 -61°; C2-C3-N4-H20 -78°; C2-C3-C5-O6 32°; C3-C5-N7-C8 179° | 0.00
2: H15-N1-C2-C3 166°; N1-C2-C3-N4 161°; C2-C3-N4-H20 70°; C2-C3-C5-O6 -125°; C3-C5-N7-C8 -173°; hydrogen bond N7-H···N1 2.04 Å | 1.34
3: H15-N1-C2-C3 -170°; N1-C2-C3-N4 -53°; C2-C3-N4-H20 -163°; C2-C3-C5-O6 137°; C3-C5-N7-C8 177°; hydrogen bond N7-H···N1 2.04 Å | 1.90
4: H15-N1-C2-C3 172°; N1-C2-C3-N4 169°; C2-C3-N4-H20 -93°; C2-C3-C5-O6 -142°; C3-C5-N7-C8 180°; hydrogen bond N4-H···O6 2.11 Å; hydrogen bond N7-H···N1 2.00 Å | 2.17
5: H15-N1-C2-C3 170°; N1-C2-C3-N4 163°; C2-C3-N4-H20 53°; C2-C3-C5-O6 -141°; C3-C5-N7-C8 178°; hydrogen bond N7-H···N1 2.02 Å | 2.34

NCCNC(=O)[C@@H](N)C(=O)O:

1: H12-N1-C2-C3 -166°; N1-C2-C3-N4 58°; C2-C3-N4-C5 136°; C3-N4-C5-O6 2°; N4-C5-C7-N8 2°; hydrogen bond N8-H···O10 2.14 Å; hydrogen bond O11-H···O6 1.73 Å | 0.00
2: H12-N1-C2-C3 -74°; N1-C2-C3-N4 -57°; C2-C3-N4-C5 -144°; C3-N4-C5-O6 1°; N4-C5-C7-N8 3°; hydrogen bond N8-H···O10 2.14 Å; hydrogen bond O11-H···O6 1.72 Å | 0.06
3: H12-N1-C2-C3 -171°; N1-C2-C3-N4 -178°; C2-C3-N4-C5 83°; C3-N4-C5-O6 -3°; N4-C5-C7-N8 -170°; hydrogen bond N4-H···O10 2.06 Å; hydrogen bond N8-H···O6 2.06 Å; hydrogen bond O11-H···N8 1.86 Å | 1.91
4: H12-N1-C2-C3 59°; N1-C2-C3-N4 179°; C2-C3-N4-C5 160°; C3-N4-C5-O6 -4°; N4-C5-C7-N8 -172°; hydrogen bond N4-H···O10 2.05 Å; hydrogen bond N8-H···O6 2.06 Å; hydrogen bond O11-H···N8 1.86 Å | 2.77
5: H12-N1-C2-C3 -69°; N1-C2-C3-N4 178°; C2-C3-N4-C5 166°; C3-N4-C5-O6 -5°; N4-C5-C7-N8 -172°; hydrogen bond N4-H···O10 2.05 Å; hydrogen bond N8-H···O6 2.06 Å; hydrogen bond O11-H···N8 1.86 Å | 2.94

NCCNC(=O)[C@@H](N)C1CC1:

1: H12-N1-C2-C3 71°; N1-C2-C3-N4 -61°; C2-C3-N4-C5 -85°; C3-N4-C5-O6 1°; N4-C5-C7-N8 -25° | 0.00
2: H12-N1-C2-C3 -52°; N1-C2-C3-N4 -57°; C2-C3-N4-C5 94°; C3-N4-C5-O6 7°; N4-C5-C7-N8 -20° | 0.65
3: H12-N1-C2-C3 -169°; N1-C2-C3-N4 57°; C2-C3-N4-C5 138°; C3-N4-C5-O6 3°; N4-C5-C7-N8 -164° | 0.92
4: H12-N1-C2-C3 170°; N1-C2-C3-N4 -56°; C2-C3-N4-C5 -157°; C3-N4-C5-O6 2°; N4-C5-C7-N8 158° | 1.19
5: H12-N1-C2-C3 174°; N1-C2-C3-N4 60°; C2-C3-N4-C5 84°; C3-N4-C5-O6 -3°; N4-C5-C7-N8 11° | 1.33